Distorted molecules, computed positions (Å), displacements from the relaxed shape (Å), forces (eV/Å, ±0.009) and work on the way back, half of force times distance (eV). Atoms in the order of the SMILES, hydrogens last

C#CC[C@H](N)CCC#N:

atom x y z dx dy dz Fx Fy Fz work
C1 -1.887 2.213 -1.545 0.033 0.019 -0.025 -9.332 1.664 -5.945 0.064
C2 -0.976 2.011 -0.904 -0.079 0.007 0.009 9.562 -2.132 5.893 0.359
C3 0.379 1.673 -0.195 0.036 -0.035 0.002 -4.734 0.359 -1.467 0.093
C4 0.559 0.222 -0.112 -0.050 0.027 -0.013 2.447 -1.873 1.112 0.094
N5 0.661 -0.440 -1.401 -0.064 0.031 -0.010 4.648 -0.507 1.278 0.163
C6 -0.498 -0.483 0.710 -0.021 0.015 -0.006 1.286 0.367 2.016 0.017
C7 -0.181 -1.911 1.042 -0.040 0.050 0.038 2.462 -1.342 -1.517 0.112
C8 1.037 -2.038 1.901 0.001 0.039 0.035 -7.405 1.057 -5.370 0.077
N9 1.940 -2.172 2.508 -0.030 -0.048 -0.038 6.923 -0.927 4.752 0.172
H10 -2.842 2.333 -2.099 -0.020 -0.053 -0.052 1.553 -0.041 0.808 0.035
H11 1.088 2.125 -0.782 -0.088 -0.057 -0.065 1.960 1.086 -1.041 0.083
H12 0.296 2.074 0.757 -0.002 -0.066 -0.047 0.273 1.040 1.828 0.078
H13 1.564 0.080 0.446 0.002 0.009 0.027 -1.346 0.018 -0.937 0.014
H14 -0.110 -0.270 -1.923 -0.045 -0.049 0.052 -2.608 0.791 -2.163 0.017
H15 1.558 -0.159 -1.903 0.001 0.006 -0.026 -2.003 -0.479 0.805 0.013
H16 -0.753 0.021 1.646 -0.121 -0.015 -0.008 0.634 0.349 0.087 0.041
H17 -1.382 -0.394 0.224 0.034 0.065 0.064 -2.801 -0.215 -1.934 0.116
H18 -0.902 -2.495 1.544 0.073 -0.034 0.048 -1.361 -0.126 0.538 0.035
H19 0.042 -2.499 0.082 -0.026 -0.022 0.014 -0.155 0.909 1.257 -0.001

Sum of the work: 1.581 eV. Energy above the relaxed shape: 1.597 eV

OCCCOC(=S)Cc1ccco1:

atom x y z dx dy dz Fx Fy Fz work
O1 1.533 -0.602 -1.743 0.007 -0.009 0.035 -0.426 0.422 -0.770 0.017
C2 2.423 -1.047 -0.762 0.019 -0.007 0.005 -0.957 1.336 0.493 0.013
C3 1.872 -2.224 -0.039 -0.001 0.001 -0.070 1.714 0.459 4.584 0.161
C4 0.906 -1.896 1.128 0.012 -0.045 0.009 0.056 1.735 -1.252 0.044
O5 -0.240 -1.227 0.476 -0.012 -0.032 -0.021 -0.054 0.090 0.836 0.010
C6 -1.205 -0.746 1.271 0.006 0.004 -0.003 -0.260 -0.327 -0.092 0.001
S7 -1.328 -0.951 2.895 -0.020 -0.023 0.006 0.160 0.125 -0.518 0.005
C8 -2.241 -0.002 0.424 -0.009 0.020 -0.007 0.308 -1.968 -0.354 0.020
C9 -1.696 1.233 -0.096 -0.014 -0.018 0.012 0.474 1.224 -0.695 0.019
C10 -1.865 2.537 0.250 -0.023 -0.014 0.010 0.485 0.060 -0.196 0.007
C11 -1.031 3.333 -0.577 -0.028 0.020 0.061 1.454 -1.774 -2.320 0.109
C12 -0.408 2.415 -1.435 -0.011 -0.001 0.015 -0.165 0.886 0.417 -0.004
O13 -0.800 1.133 -1.133 0.000 -0.017 0.011 -0.113 0.840 0.077 0.007
H14 0.710 -0.317 -1.329 0.004 -0.019 0.039 0.152 -0.050 -0.024 0.000
H15 2.658 -0.194 -0.077 -0.004 0.027 0.005 0.031 -0.725 -0.145 0.010
H16 3.308 -1.320 -1.271 -0.010 0.013 0.010 0.989 -0.241 -0.522 0.009
H17 2.744 -2.704 0.512 0.032 0.021 -0.010 -0.876 0.195 -0.746 0.008
H18 1.431 -2.918 -0.649 0.011 0.022 0.008 -0.920 -1.647 -1.753 0.030
H19 0.505 -2.724 1.674 -0.022 -0.005 0.009 0.030 -0.664 0.198 -0.002
H20 1.314 -1.150 1.846 -0.018 0.009 0.008 -0.054 -0.607 -0.446 0.004
H21 -3.111 0.179 1.005 -0.012 -0.017 -0.041 -0.562 0.251 0.611 0.011
H22 -2.545 -0.691 -0.402 -0.016 -0.018 -0.009 0.320 0.506 0.444 0.009
H23 -2.445 2.934 1.029 0.032 0.015 0.002 -0.777 0.050 0.810 0.011
H24 -0.857 4.388 -0.702 0.018 0.009 -0.043 -0.312 0.048 0.461 0.013
H25 0.300 2.531 -2.280 -0.011 0.035 -0.027 -0.698 -0.222 0.903 0.012

Sum of the work: 0.524 eV. Energy above the relaxed shape: 0.524 eV

Clc1ccc(-c2cnn[nH]2)cc1:

atom x y z dx dy dz Fx Fy Fz work
Cl1 -2.344 -3.846 0.743 0.098 -0.199 0.022 0.607 2.041 -0.659 0.181
C2 -1.473 -2.118 0.291 0.027 0.107 -0.148 -4.073 -4.948 3.754 0.597
C3 -1.657 -1.146 1.256 0.020 -0.031 0.001 -2.123 0.904 0.669 0.035
C4 -0.827 -0.081 0.879 0.088 -0.103 -0.150 -8.867 3.073 12.483 1.485
C5 0.045 -0.094 -0.014 0.026 -0.156 -0.005 4.493 18.139 3.724 1.366
C6 0.885 1.333 -0.230 0.077 0.064 0.000 -6.209 -8.284 1.427 0.504
C7 0.518 2.600 -0.077 -0.053 -0.003 -0.088 -2.997 0.986 2.308 0.024
N8 1.537 3.351 -0.433 -0.114 0.023 -0.046 0.256 -0.668 -0.732 0.005
N9 2.322 2.470 -0.853 -0.230 -0.048 0.006 11.399 3.521 -4.750 1.410
N10 2.045 1.215 -0.833 -0.004 -0.062 -0.059 -4.535 4.111 2.303 0.186
C11 0.286 -1.018 -0.660 0.113 0.046 0.161 3.801 -17.719 -16.260 1.502
C12 -0.602 -2.254 -0.658 -0.023 -0.044 -0.060 3.686 5.302 0.398 0.171
H13 -2.632 -1.197 2.164 -0.235 -0.050 0.104 3.634 0.280 -3.120 0.596
H14 -0.979 0.837 1.716 0.053 -0.044 0.041 0.753 -2.074 -2.735 -0.010
H15 -0.267 3.155 0.377 0.037 0.080 -0.041 -1.073 -0.737 0.269 0.055
H16 2.557 0.430 -1.003 -0.062 -0.067 0.046 2.167 -1.730 -0.764 0.027
H17 0.953 -1.029 -1.755 0.087 0.015 -0.103 -1.390 0.230 3.499 0.239
H18 -0.434 -3.075 -1.213 0.027 0.004 0.014 0.474 -2.427 -1.817 0.011

Sum of the work: 8.384 eV. Energy above the relaxed shape: 8.297 eV

CC(=O)O/C=C/C=N\[C@H]1CO1:

atom x y z dx dy dz Fx Fy Fz work
C1 -1.082 1.152 -3.950 0.025 -0.031 0.009 2.270 2.819 -2.800 0.028
C2 -1.407 0.339 -2.813 0.080 0.072 0.028 -6.825 -4.437 -6.812 0.528
O3 -2.333 -0.507 -2.923 0.020 0.055 -0.064 1.501 0.963 0.838 -0.015
O4 -0.769 0.600 -1.837 -0.073 0.093 -0.088 4.388 0.202 7.937 0.500
C5 -0.980 -0.275 -0.647 -0.054 -0.017 -0.011 -4.880 0.054 -6.946 -0.170
C6 -0.263 0.045 0.305 -0.083 0.132 -0.152 4.019 -1.491 9.112 0.958
C7 -0.532 -0.893 1.676 -0.058 0.027 0.058 -3.246 2.026 -11.608 0.215
N8 -0.031 -0.971 2.709 -0.102 -0.032 -0.064 7.541 1.955 10.838 0.763
C9 1.120 -0.062 3.109 -0.034 0.035 -0.006 1.344 -4.223 -4.858 0.082
C10 2.528 -0.500 3.108 0.004 0.091 0.037 -1.108 -4.330 -3.093 0.256
O11 2.146 0.356 1.982 0.073 -0.046 -0.152 -0.848 0.306 2.833 0.253
H12 -1.717 0.949 -4.916 -0.035 0.018 -0.074 1.300 0.403 2.234 0.102
H13 0.140 1.022 -4.202 0.182 -0.074 -0.044 -3.362 0.607 0.620 0.342
H14 -1.267 2.229 -3.495 0.038 0.018 0.168 0.625 -1.702 -1.612 0.139
H15 -1.900 -0.920 -0.898 -0.174 0.059 -0.170 1.758 0.886 0.992 0.211
H16 0.690 0.549 0.495 0.077 -0.093 0.011 -0.792 0.555 -0.995 0.062
H17 -1.177 -1.680 1.485 0.119 -0.059 0.004 -2.037 -1.224 -0.849 0.087
H18 1.029 0.680 3.746 0.140 0.054 -0.132 -1.637 3.548 2.720 0.198
H19 2.644 -1.590 2.521 -0.052 -0.021 -0.117 0.108 2.580 2.405 0.171
H20 3.205 -0.293 3.954 -0.047 -0.048 0.162 -0.118 0.504 -0.956 0.087

Sum of the work: 4.797 eV. Energy above the relaxed shape: 4.885 eV

CS/C=C/C(=O)OCC=O:

atom x y z dx dy dz Fx Fy Fz work
C1 -2.274 -3.511 -0.077 0.038 0.023 0.059 2.468 -1.741 -4.081 0.094
S2 -0.943 -3.004 0.957 0.038 -0.009 0.007 -0.163 -1.097 0.686 -0.004
C3 -0.796 -1.461 0.393 -0.044 -0.078 0.027 0.049 5.038 -1.628 0.220
C4 0.029 -0.488 0.921 -0.141 0.044 0.081 1.764 -0.769 -0.677 0.169
C5 0.351 0.782 0.229 0.093 -0.026 -0.022 -5.305 2.064 -2.272 0.249
O6 -0.527 1.239 -0.769 -0.090 -0.014 -0.139 5.757 -1.890 5.384 0.620
O7 1.309 1.568 0.976 0.073 0.038 0.124 -2.425 -1.063 -3.295 0.313
C8 1.424 2.826 0.299 -0.018 0.021 0.015 0.417 -0.702 -1.310 0.021
C9 2.383 2.747 -0.975 0.199 0.010 0.053 -4.053 -11.995 2.146 0.406
O10 2.551 1.644 -1.617 -0.025 -0.075 -0.087 0.205 3.688 2.856 0.265
H11 -2.445 -4.542 0.125 0.099 0.017 -0.018 -0.171 -0.855 0.324 0.019
H12 -1.879 -3.550 -1.274 0.114 -0.038 -0.099 -1.282 0.479 3.224 0.242
H13 -3.172 -3.011 0.039 0.024 -0.093 0.035 -1.469 1.339 0.153 0.077
H14 -1.422 -0.993 -0.483 -0.019 0.059 -0.049 0.999 -1.491 1.500 0.090
H15 0.791 -0.744 1.671 -0.070 0.045 0.043 -0.603 0.039 -0.006 -0.022
H16 0.375 3.258 0.108 -0.122 -0.068 -0.013 1.856 -0.537 -0.178 0.094
H17 2.014 3.416 0.921 -0.026 0.043 -0.076 0.400 1.305 1.639 0.039
H18 2.434 3.525 -1.468 0.081 -0.195 0.034 1.560 8.191 -4.466 0.811

Sum of the work: 3.702 eV. Energy above the relaxed shape: 3.906 eV

NC(=O)CC(=O)C(=O)CC(=O)O:

atom x y z dx dy dz Fx Fy Fz work
N1 0.488 2.149 0.523 0.000 0.000 0.000 -2.679 -7.408 1.725 0.000
C2 -0.552 2.072 1.383 0.000 0.000 0.000 -0.034 -0.200 0.021 0.000
O3 -1.050 3.042 1.912 0.000 0.000 0.000 0.011 0.039 -0.007 0.000
C4 -1.086 0.676 1.719 0.000 0.000 0.000 0.011 0.020 0.021 0.000
C5 -0.508 -0.463 0.939 0.000 0.000 0.000 0.011 -0.014 -0.005 0.000
O6 0.300 -1.254 1.375 0.000 0.000 0.000 -0.006 0.004 -0.001 0.000
C7 -0.998 -0.656 -0.503 0.000 0.000 0.000 -0.019 0.014 0.009 0.000
O8 -1.988 -0.092 -0.899 0.000 0.000 0.000 0.011 -0.001 -0.001 0.000
C9 -0.201 -1.628 -1.340 0.000 0.000 0.000 0.011 -0.038 -0.001 0.000
C10 1.232 -1.189 -1.450 0.000 0.000 0.000 -0.017 0.005 -0.002 0.000
O11 1.636 -0.088 -1.162 0.000 0.000 0.000 0.005 -0.002 0.006 0.000
O12 2.017 -2.150 -1.940 0.000 0.000 0.000 0.002 0.004 0.001 0.000
H13 0.783 2.960 0.330 -0.040 -0.110 0.026 2.789 7.570 -1.822 0.496
H14 0.891 1.363 0.039 0.000 0.000 0.000 -0.067 -0.013 0.068 0.000
H15 -0.888 0.506 2.775 0.000 0.000 0.000 -0.012 -0.001 -0.008 0.000
H16 -2.161 0.726 1.556 0.000 0.000 0.000 -0.017 -0.001 0.005 0.000
H17 -0.637 -1.674 -2.337 0.000 0.000 0.000 0.001 -0.002 0.003 0.000
H18 -0.229 -2.624 -0.899 0.000 0.000 0.000 0.000 0.023 -0.009 0.000
H19 2.910 -1.785 -1.996 0.000 0.000 0.000 0.002 -0.001 -0.002 0.000

Sum of the work: 0.496 eV. Energy above the relaxed shape: 0.435 eV